## Bond dissociation enthalpies (computed, gas phase, 298.15 K, ±2 kJ/mol)

### CC(C)c1cc(Cl)cc(C(=O)O)n1

bond,radicals formed,bond dissociation enthalpy (kJ/mol)
C-H,CC(C)c1cc(Cl)[c]c(C(=O)O)n1 + hydrogen atom ([H]),493
C-H,CC(C)c1[c]c(Cl)cc(C(=O)O)n1 + hydrogen atom ([H]),483
C-O,CC(C)c1cc(Cl)cc([C]=O)n1 + hydroxyl radical ([OH]),472
O-H,CC(C)c1cc(Cl)cc(C([O])=O)n1 + hydrogen atom ([H]),471
C-H,[CH2]C(C)c1cc(Cl)cc(C(=O)O)n1 + hydrogen atom ([H]),427
C-C,CC(C)c1cc(Cl)c[c]n1 + O=[C]O,426
C-C,isopropyl radical (C[CH]C) + O=C(O)c1cc(Cl)c[c]n1,422
C-Cl,CC(C)c1c[c]cc(C(=O)O)n1 + chlorine atom ([Cl]),401
C-H,C[C](C)c1cc(Cl)cc(C(=O)O)n1 + hydrogen atom ([H]),361
C-C,methyl radical ([CH3]) + C[CH]c1cc(Cl)cc(C(=O)O)n1,325

### CC(C)c1cc(Cl)nc(C(C)(C)C)c1

bond,radicals formed,bond dissociation enthalpy (kJ/mol)
C-H,CC(C)c1[c]c(Cl)nc(C(C)(C)C)c1 + hydrogen atom ([H]),478
C-H,CC(C)c1[c]c(C(C)(C)C)nc(Cl)c1 + hydrogen atom ([H]),469
C-H,[CH2]C(C)(C)c1cc(C(C)C)cc(Cl)n1 + hydrogen atom ([H]),428
C-H,[CH2]C(C)c1cc(Cl)nc(C(C)(C)C)c1 + hydrogen atom ([H]),426
C-C,isopropyl radical (C[CH]C) + CC(C)(C)c1c[c]cc(Cl)n1,425
C-C,CC(C)c1c[c]nc(Cl)c1 + tert-butyl radical (C[C](C)C),408
C-Cl,CC(C)c1c[c]nc(C(C)(C)C)c1 + chlorine atom ([Cl]),389
C-H,C[C](C)c1cc(Cl)nc(C(C)(C)C)c1 + hydrogen atom ([H]),364
C-C,methyl radical ([CH3]) + C[CH]c1cc(Cl)nc(C(C)(C)C)c1,329
C-C,C[C](C)c1cc(C(C)C)cc(Cl)n1 + methyl radical ([CH3]),318

### CC(C)c1cc(N)cc(F)n1

bond,radicals formed,bond dissociation enthalpy (kJ/mol)
C-F,CC(C)c1cc(N)c[c]n1 + fluorine atom ([F]),530
C-H,CC(C)c1cc(N)[c]c(F)n1 + hydrogen atom ([H]),486
C-H,CC(C)c1[c]c(N)cc(F)n1 + hydrogen atom ([H]),480
C-N,CC(C)c1c[c]cc(F)n1 + amino radical ([NH2]),448
C-H,[CH2]C(C)c1cc(N)cc(F)n1 + hydrogen atom ([H]),428
C-C,isopropyl radical (C[CH]C) + Nc1c[c]nc(F)c1,417
N-H,CC(C)c1cc([NH])cc(F)n1 + hydrogen atom ([H]),406
C-H,C[C](C)c1cc(N)cc(F)n1 + hydrogen atom ([H]),363
C-C,methyl radical ([CH3]) + C[CH]c1cc(N)cc(F)n1,324

### CC(C)c1cc(N)nc(Cl)c1

bond,radicals formed,bond dissociation enthalpy (kJ/mol)
C-H,CC(C)c1[c]c(Cl)nc(N)c1 + hydrogen atom ([H]),482
C-H,CC(C)c1[c]c(N)nc(Cl)c1 + hydrogen atom ([H]),476
C-N,CC(C)c1c[c]nc(Cl)c1 + amino radical ([NH2]),445
C-H,[CH2]C(C)c1cc(N)nc(Cl)c1 + hydrogen atom ([H]),426
C-C,isopropyl radical (C[CH]C) + Nc1c[c]cc(Cl)n1,426
N-H,CC(C)c1cc([NH])nc(Cl)c1 + hydrogen atom ([H]),398
C-Cl,CC(C)c1c[c]nc(N)c1 + chlorine atom ([Cl]),392
C-H,C[C](C)c1cc(N)nc(Cl)c1 + hydrogen atom ([H]),366
C-C,methyl radical ([CH3]) + C[CH]c1cc(N)nc(Cl)c1,326